## Computed electron affinities of radicals (gas phase, 298.15 K, ±3 kJ/mol)

| radical | anion | electron affinity (kJ/mol) |
| --- | --- | --- |
| COC[CH]C(=O)CC(O)Cl | COC[CH-]C(=O)CC(O)Cl | 271 |
| CP(C)c1cccc2c1CC(C[O])CO2 | CP(C)c1cccc2c1CC(C[O-])CO2 | 215 |
| [CH2]C(=O)Oc1cc(CC)nc(C(=O)OC)n1 | [CH2-]C(=O)Oc1cc(CC)nc(C(=O)OC)n1 | 261 |
| CSc1cccc([N]C(=O)CC2CC2)c1 | CSc1cccc([N-]C(=O)CC2CC2)c1 | 270 |
| CSc1cccc(NC(=O)[CH]C2CC2)c1 | CSc1cccc(NC(=O)[CH-]C2CC2)c1 | 175 |